Conformers, computed (isolated molecules, atoms numbered as in the SMILES, hydrogens last, machine-learned potential, ±0.4 kJ/mol):

CC(=O)N[C@H]1C=C[C@@H](Cc2ccccc2)C=C1:

conformer: shape, energy above the lowest (kJ/mol)
1: C1-C2-N4-C5 -172°; C2-N4-C5-C6 86°; C7-C8-C9-C10 61°; C8-C9-C10-C11 -90°, 0.00
2: C1-C2-N4-C5 -176°; C2-N4-C5-C6 92°; C7-C8-C9-C10 62°; C8-C9-C10-C11 88°, 0.04
3: C1-C2-N4-C5 -171°; C2-N4-C5-C6 82°; C7-C8-C9-C10 62°; C8-C9-C10-C11 88°, 0.07
4: C1-C2-N4-C5 -174°; C2-N4-C5-C6 85°; C7-C8-C9-C10 -172°; C8-C9-C10-C11 76°, 13.02
5: C1-C2-N4-C5 -175°; C2-N4-C5-C6 88°; C7-C8-C9-C10 -174°; C8-C9-C10-C11 79°, 13.04

CC(=O)N[C@H]1C=C[C@H](Cc2ccccc2)C=C1:

1: C1-C2-N4-C5 -174°; C2-N4-C5-C6 86°; C7-C8-C9-C10 174°; C8-C9-C10-C11 -75°, 0.00
2: C1-C2-N4-C5 -178°; C2-N4-C5-C6 106°; C7-C8-C9-C10 62°; C8-C9-C10-C11 -104°, 0.13
3: C1-C2-N4-C5 -174°; C2-N4-C5-C6 95°; C7-C8-C9-C10 60°; C8-C9-C10-C11 -103°, 0.18
4: C1-C2-N4-C5 178°; C2-N4-C5-C6 116°; C7-C8-C9-C10 61°; C8-C9-C10-C11 -103°, 0.21
5: C1-C2-N4-C5 174°; C2-N4-C5-C6 149°; C7-C8-C9-C10 -61°; C8-C9-C10-C11 91°, 1.40